# Acidities, calculated (gas phase, 298.15 K, ±2 kJ/mol)

## CN(C)c1cc(S(C)(=O)=O)no1

ion formed,atom,deprotonation enthalpy (kJ/mol)
[CH2-]S(=O)(=O)c1cc(N(C)C)on1,C,1512

## CN(C)c1cc(S)no1

ion formed,atom,deprotonation enthalpy (kJ/mol)
CN(C)c1cc([S-])no1,S,1412